Calculated geometry (isolated molecules, Å, at the energy minimum)

22
C7H13NO
C 1.496 1.687 0.350
H 1.726 2.741 0.501
C -0.463 -2.321 0.873
C 0.034 1.507 -0.041
C -0.324 -0.801 1.004
H 1.727 1.154 1.270
O -0.517 -2.993 1.879
H -0.045 3.342 -1.190
H -0.589 1.883 0.772
H -0.680 -4.004 -0.407
H -0.316 -1.038 2.851
C -0.279 2.285 -1.313
H 2.149 1.315 -0.444
H -1.291 -0.056 -0.715
H 0.399 -0.403 -0.962
H 0.313 1.908 -2.150
H -1.327 -2.485 -1.081
C -0.524 -2.934 -0.497
N -0.258 -0.282 2.162
C -0.304 0.034 -0.246
H -1.332 2.201 -1.583
H 0.406 -2.741 -1.032

Structure: CC(=O)C(=N)CC(C)C